Bond dissociation enthalpies, computed (gas phase, 298.15 K, some bonds left out, from a machine-learned potential, ±1.9 kJ/mol):

ClCBr:

bond	radicals formed	bond dissociation enthalpy (kJ/mol)
C-Cl	[Cl] + [CH2]Br	333
C-Br	[CH2]Cl + [Br]	270
C-H	Cl[CH]Br + [H]	404

OCC(S)Br:

bond	radicals formed	bond dissociation enthalpy (kJ/mol)
C-O	[OH] + [CH2]C(S)Br	395
C-C	[CH2]O + S[CH]Br	347
C-S	OC[CH]Br + [SH]	310
C-Br	OC[CH]S + [Br]	267
O-H	[O]CC(S)Br + [H]	451
C-H	O[CH]C(S)Br + [H]	395
C-H	OC[C](S)Br + [H]	395
S-H	OCC([S])Br + [H]	369

N#CC1CC=CCC1:

bond	radicals formed	bond dissociation enthalpy (kJ/mol)
C-C	[C]#N + [CH]1CC=CCC1	502
C-H	N#C[C]1CC=CCC1 + [H]	378
C-H	N#CC1[CH]C=CCC1 + [H]	358
C-H	N#CC1C[C]=CCC1 + [H]	461
C-H	N#CC1CC=[C]CC1 + [H]	460
C-H	N#CC1C[CH]C=CC1 + [H]	352
C-H	N#CC1[CH]CC=CC1 + [H]	419

CC(=O)NNC(=O)O:

bond	radicals formed	bond dissociation enthalpy (kJ/mol)
C-C	[CH3] + O=[C]NNC(=O)O	376
C-N	C[C]=O + [NH]NC(=O)O	315
N-N	CC([NH])=O + [NH]C(=O)O	340
C-N	CC(=O)N[NH] + O=[C]O	330
C-O	CC(=O)NN[C]=O + [OH]	457
C-H	[CH2]C(=O)NNC(=O)O + [H]	411
N-H	CC(=O)[N]NC(=O)O + [H]	356
N-H	CC(=O)N[N]C(=O)O + [H]	347

CCC(=O)N(C)CC:

bond	radicals formed	bond dissociation enthalpy (kJ/mol)
C-C	[CH3] + [CH2]C(=O)N(C)CC	363
C-C	[CH2]C + CCN(C)[C]=O	355
C-N	CC[C]=O + CC[N]C	376
C-N	CC[N]C(=O)CC + [CH3]	368
C-N	CCC(=O)[N]C + [CH2]C	372
C-C	[CH2]N(C)C(=O)CC + [CH3]	341
C-H	[CH2]CC(=O)N(C)CC + [H]	425
C-H	C[CH]C(=O)N(C)CC + [H]	394
C-H	[CH2]N(CC)C(=O)CC + [H]	382
C-H	C[CH]N(C)C(=O)CC + [H]	386
C-H	[CH2]CN(C)C(=O)CC + [H]	428

CCPCc1cccs1:

bond	radicals formed	bond dissociation enthalpy (kJ/mol)
C-C	[CH3] + [CH2]PCc1cccs1	356
C-P	[CH2]C + [PH]Cc1cccs1	302
C-P	CC[PH] + [CH2]c1cccs1	244
C-C	[CH2]PCC + [c]1cccs1	434
C-H	[CH2]CPCc1cccs1 + [H]	416
C-H	C[CH]PCc1cccs1 + [H]	401
P-H	CC[P]Cc1cccs1 + [H]	338
C-H	CCP[CH]c1cccs1 + [H]	350
C-H	CCPCc1[c]ccs1 + [H]	483
C-H	CCPCc1c[c]cs1 + [H]	480
C-H	CCPCc1cc[c]s1 + [H]	493

C#CCOC(=O)CC=O:

bond	radicals formed	bond dissociation enthalpy (kJ/mol)
C-C	[C]#C + [CH2]OC(=O)CC=O	507
C-O	C#C[CH2] + [O]C(=O)CC=O	318
C-O	C#CC[O] + O=[C]CC=O	419
C-C	C#CCO[C]=O + [CH2]C=O	355
C-C	C#CCOC([CH2])=O + [CH]=O	324
C-H	[C]#CCOC(=O)CC=O + [H]	560
C-H	C#C[CH]OC(=O)CC=O + [H]	368
C-H	C#CCOC(=O)[CH]C=O + [H]	380
C-H	C#CCOC(=O)C[C]=O + [H]	376

CS(=O)C1C=C1:

bond	radicals formed	bond dissociation enthalpy (kJ/mol)
C-S	[CH3] + O=[S]C1C=C1	224
C-S	C[S]=O + [CH]1C=C1	232
C-H	[CH2]S(=O)C1C=C1 + [H]	424
C-H	CS(=O)[C]1C=C1 + [H]	405
C-H	CS(=O)C1[C]=C1 + [H]	459